Deprotonation enthalpies, calculated (gas phase, 298.15 K, machine-learned potential, ±2 kJ/mol)

COC(=O)CNC(=O)C(N)N:

ion formed               atom  deprotonation enthalpy (kJ/mol)
COC(=O)C[N-]C(=O)C(N)N   N     1474
COC(=O)[CH-]NC(=O)C(N)N  C     1508
COC(=O)CNC(=O)[C-](N)N   C     1571
COC(=O)CNC(=O)C([NH-])N  N     1571

C#CCC=COCBr:

ion formed      atom  deprotonation enthalpy (kJ/mol)
[C-]#CCC=COCBr  C     1567

CC(C)C(CO)NC(=O)c1ccccc1:

ion formed                   atom  deprotonation enthalpy (kJ/mol)
CC(C)C(CO)[N-]C(=O)c1ccccc1  N     1433
CC(C)C(C[O-])NC(=O)c1ccccc1  O     1489